# Calculated effects of one substituent (gas phase, 298.15 K, machine-learned potential, ±3 kJ/mol)

## Bond dissociation enthalpy

| substituent | molecule | product | bond dissociation enthalpy (kJ/mol) |
| --- | --- | --- | --- |
| 4-aminophenyl | Nc1ccc(CC(=O)OO[N+](=O)[O-])cc1 | Nc1ccc(CC(=O)O[O])cc1 + O=[N+][O-] | 121 |
| trifluoromethyl | O=C(CC(F)(F)F)OO[N+](=O)[O-] | [O]OC(=O)CC(F)(F)F + O=[N+][O-] | 118 |
| dimethylamino | CN(C)CC(=O)OO[N+](=O)[O-] | CN(C)CC(=O)O[O] + O=[N+][O-] | 122 |
| vinyl | C=CCC(=O)OO[N+](=O)[O-] | C=CCC(=O)O[O] + O=[N+][O-] | 120 |
| bromo | O=C(CBr)OO[N+](=O)[O-] | [O]OC(=O)CBr + O=[N+][O-] | 119 |
| 2-furyl | O=C(Cc1ccco1)OO[N+](=O)[O-] | [O]OC(=O)Cc1ccco1 + O=[N+][O-] | 119 |
| trimethylsilyl | C[Si](C)(C)CC(=O)OO[N+](=O)[O-] | C[Si](C)(C)CC(=O)O[O] + O=[N+][O-] | 122 |
| acetamido | CC(=O)NCC(=O)OO[N+](=O)[O-] | CC(=O)NCC(=O)O[O] + O=[N+][O-] | 119 |
| carboxymethyl | O=C(O)CCC(=O)OO[N+](=O)[O-] | [O]OC(=O)CCC(=O)O + O=[N+][O-] | 123 |
| hydroxy | O=C(CO)OO[N+](=O)[O-] | [O]OC(=O)CO + O=[N+][O-] | 118 |
| 4-fluorophenyl | O=C(Cc1ccc(F)cc1)OO[N+](=O)[O-] | [O]OC(=O)Cc1ccc(F)cc1 + O=[N+][O-] | 121 |
| 4-nitrophenyl | O=C(Cc1ccc([N+](=O)[O-])cc1)OO[N+](=O)[O-] | [O]OC(=O)Cc1ccc([N+](=O)[O-])cc1 + O=[N+][O-] | 121 |
| aminomethyl | NCCC(=O)OO[N+](=O)[O-] | NCCC(=O)O[O] + O=[N+][O-] | 122 |
| dihydroxyboryl | O=C(CB(O)O)OO[N+](=O)[O-] | [O]OC(=O)CB(O)O + O=[N+][O-] | 120 |
| 4-(trifluoromethyl)phenyl | O=C(Cc1ccc(C(F)(F)F)cc1)OO[N+](=O)[O-] | [O]OC(=O)Cc1ccc(C(F)(F)F)cc1 + O=[N+][O-] | 121 |
| chloro | O=C(CCl)OO[N+](=O)[O-] | [O]OC(=O)CCl + O=[N+][O-] | 116 |
| fluoro | O=C(CF)OO[N+](=O)[O-] | [O]OC(=O)CF + O=[N+][O-] | 115 |
| methoxy | COCC(=O)OO[N+](=O)[O-] | COCC(=O)O[O] + O=[N+][O-] | 118 |
| phenoxy | O=C(COc1ccccc1)OO[N+](=O)[O-] | [O]OC(=O)COc1ccccc1 + O=[N+][O-] | 120 |
| 2-oxopropyl | CC(=O)CCC(=O)OO[N+](=O)[O-] | CC(=O)CCC(=O)O[O] + O=[N+][O-] | 120 |
| 4-methylphenyl | Cc1ccc(CC(=O)OO[N+](=O)[O-])cc1 | Cc1ccc(CC(=O)O[O])cc1 + O=[N+][O-] | 121 |
| cyclobutyl | O=C(CC1CCC1)OO[N+](=O)[O-] | [O]OC(=O)CC1CCC1 + O=[N+][O-] | 119 |
| hydroxymethyl | O=C(CCO)OO[N+](=O)[O-] | [O]OC(=O)CCO + O=[N+][O-] | 120 |
| 4-methoxyphenyl | COc1ccc(CC(=O)OO[N+](=O)[O-])cc1 | COc1ccc(CC(=O)O[O])cc1 + O=[N+][O-] | 121 |
| difluoromethyl | O=C(CC(F)F)OO[N+](=O)[O-] | [O]OC(=O)CC(F)F + O=[N+][O-] | 120 |
| H | CC(=O)OO[N+](=O)[O-] | CC(=O)O[O] + O=[N+][O-] | 118 |
| methoxycarbonyl | COC(=O)CC(=O)OO[N+](=O)[O-] | COC(=O)CC(=O)O[O] + O=[N+][O-] | 116 |
| nitro | O=C(C[N+](=O)[O-])OO[N+](=O)[O-] | [O]OC(=O)C[N+](=O)[O-] + O=[N+][O-] | 117 |
| silyl | O=C(C[SiH3])OO[N+](=O)[O-] | [O]OC(=O)C[SiH3] + O=[N+][O-] | 120 |
| trifluoromethoxy | O=C(COC(F)(F)F)OO[N+](=O)[O-] | [O]OC(=O)COC(F)(F)F + O=[N+][O-] | 117 |
| oxiranyl | O=C(CC1CO1)OO[N+](=O)[O-] | [O]OC(=O)CC1CO1 + O=[N+][O-] | 119 |
| 4-pyridyl | O=C(Cc1ccncc1)OO[N+](=O)[O-] | [O]OC(=O)Cc1ccncc1 + O=[N+][O-] | 121 |
| 2-hydroxyethyl | O=C(CCCO)OO[N+](=O)[O-] | [O]OC(=O)CCCO + O=[N+][O-] | 122 |
| acetoxy | CC(=O)OCC(=O)OO[N+](=O)[O-] | CC(=O)OCC(=O)O[O] + O=[N+][O-] | 117 |
| methoxymethyl | COCCC(=O)OO[N+](=O)[O-] | COCCC(=O)O[O] + O=[N+][O-] | 121 |
| isopropyl | CC(C)CC(=O)OO[N+](=O)[O-] | CC(C)CC(=O)O[O] + O=[N+][O-] | 121 |
| 2-thienyl | O=C(Cc1cccs1)OO[N+](=O)[O-] | [O]OC(=O)Cc1cccs1 + O=[N+][O-] | 120 |
| carboxy | O=C(O)CC(=O)OO[N+](=O)[O-] | [O]OC(=O)CC(=O)O + O=[N+][O-] | 117 |
| cyclopropyl | O=C(CC1CC1)OO[N+](=O)[O-] | [O]OC(=O)CC1CC1 + O=[N+][O-] | 120 |
| phenyl | O=C(Cc1ccccc1)OO[N+](=O)[O-] | [O]OC(=O)Cc1ccccc1 + O=[N+][O-] | 121 |

| substituent | molecule | product | bond dissociation enthalpy (kJ/mol) |
| --- | --- | --- | --- |
| tert-butyl | CC(C)(C)c1cccc(CCc2ccccc2)c1 | [CH2]c1cccc(C(C)(C)C)c1 + [CH2]c1ccccc1 | 281 |
| ethyl | CCc1cccc(CCc2ccccc2)c1 | [CH2]c1cccc(CC)c1 + [CH2]c1ccccc1 | 281 |
| methylsulfonyl | CS(=O)(=O)c1cccc(CCc2ccccc2)c1 | [CH2]c1cccc(S(C)(=O)=O)c1 + [CH2]c1ccccc1 | 285 |
| amino | Nc1cccc(CCc2ccccc2)c1 | [CH2]c1cccc(N)c1 + [CH2]c1ccccc1 | 279 |
| ethynyl | C#Cc1cccc(CCc2ccccc2)c1 | C#Cc1cccc([CH2])c1 + [CH2]c1ccccc1 | 279 |
| nitro | O=[N+]([O-])c1cccc(CCc2ccccc2)c1 | [CH2]c1cccc([N+](=O)[O-])c1 + [CH2]c1ccccc1 | 281 |
| hydroxymethyl | OCc1cccc(CCc2ccccc2)c1 | [CH2]c1cccc(CO)c1 + [CH2]c1ccccc1 | 284 |
| acetyl | CC(=O)c1cccc(CCc2ccccc2)c1 | [CH2]c1cccc(C(C)=O)c1 + [CH2]c1ccccc1 | 283 |
| H | c1ccc(CCc2ccccc2)cc1 | [CH2]c1ccccc1 + [CH2]c1ccccc1 | 277 |
| chloro | Clc1cccc(CCc2ccccc2)c1 | [CH2]c1cccc(Cl)c1 + [CH2]c1ccccc1 | 279 |
| cyano | N#Cc1cccc(CCc2ccccc2)c1 | [CH2]c1cccc(C#N)c1 + [CH2]c1ccccc1 | 280 |
| mercapto | Sc1cccc(CCc2ccccc2)c1 | [CH2]c1cccc(S)c1 + [CH2]c1ccccc1 | 280 |
| dimethylamino | CN(C)c1cccc(CCc2ccccc2)c1 | [CH2]c1cccc(N(C)C)c1 + [CH2]c1ccccc1 | 282 |
| carbamoyl | NC(=O)c1cccc(CCc2ccccc2)c1 | [CH2]c1cccc(C(N)=O)c1 + [CH2]c1ccccc1 | 287 |
| methyl | Cc1cccc(CCc2ccccc2)c1 | [CH2]c1cccc(C)c1 + [CH2]c1ccccc1 | 278 |
| acetamido | CC(=O)Nc1cccc(CCc2ccccc2)c1 | [CH2]c1cccc(NC(C)=O)c1 + [CH2]c1ccccc1 | 281 |
| fluoro | Fc1cccc(CCc2ccccc2)c1 | [CH2]c1cccc(F)c1 + [CH2]c1ccccc1 | 278 |
| methylthio | CSc1cccc(CCc2ccccc2)c1 | [CH2]c1cccc(SC)c1 + [CH2]c1ccccc1 | 283 |
| acetoxy | CC(=O)Oc1cccc(CCc2ccccc2)c1 | [CH2]c1cccc(OC(C)=O)c1 + [CH2]c1ccccc1 | 282 |
| carboxy | O=C(O)c1cccc(CCc2ccccc2)c1 | [CH2]c1cccc(C(=O)O)c1 + [CH2]c1ccccc1 | 280 |
| formyl | O=Cc1cccc(CCc2ccccc2)c1 | [CH2]c1cccc(C=O)c1 + [CH2]c1ccccc1 | 280 |
| trifluoromethyl | FC(F)(F)c1cccc(CCc2ccccc2)c1 | [CH2]c1cccc(C(F)(F)F)c1 + [CH2]c1ccccc1 | 280 |
| methoxycarbonyl | COC(=O)c1cccc(CCc2ccccc2)c1 | [CH2]c1cccc(C(=O)OC)c1 + [CH2]c1ccccc1 | 280 |
| methoxy | COc1cccc(CCc2ccccc2)c1 | [CH2]c1cccc(OC)c1 + [CH2]c1ccccc1 | 280 |
| isopropyl | CC(C)c1cccc(CCc2ccccc2)c1 | [CH2]c1cccc(C(C)C)c1 + [CH2]c1ccccc1 | 281 |
| cyclopropyl | c1ccc(CCc2cccc(C3CC3)c2)cc1 | [CH2]c1ccccc1 + [CH2]c1cccc(C2CC2)c1 | 278 |
| aminomethyl | NCc1cccc(CCc2ccccc2)c1 | [CH2]c1cccc(CN)c1 + [CH2]c1ccccc1 | 282 |
| vinyl | C=Cc1cccc(CCc2ccccc2)c1 | [CH2]c1cccc(C=C)c1 + [CH2]c1ccccc1 | 280 |
| bromo | Brc1cccc(CCc2ccccc2)c1 | [CH2]c1cccc(Br)c1 + [CH2]c1ccccc1 | 279 |
| hydroxy | Oc1cccc(CCc2ccccc2)c1 | [CH2]c1cccc(O)c1 + [CH2]c1ccccc1 | 279 |

## Deprotonation enthalpy

| substituent | molecule | product | deprotonation enthalpy (kJ/mol) |
| --- | --- | --- | --- |
| carboxy | C=CC(N)C(=O)OCC(=O)O | C=CC(N)C(=O)O[CH-]C(=O)O | 1506 |
| carbamoyl | C=CC(N)C(=O)OCC(N)=O | C=CC(N)C(=O)O[CH-]C(N)=O | 1531 |
| nitro | C=CC(N)C(=O)OC[N+](=O)[O-] | C=CC(N)C(=O)O[CH-][N+](=O)[O-] | 1467 |
| methylsulfonyl | C=CC(N)C(=O)OCS(C)(=O)=O | C=CC(N)C(=O)O[CH-]S(C)(=O)=O | 1505 |
| formyl | C=CC(N)C(=O)OCC=O | C=CC(N)C(=O)O[CH-]C=O | 1477 |
| methoxycarbonyl | C=CC(N)C(=O)OCC(=O)OC | C=CC(N)C(=O)O[CH-]C(=O)OC | 1519 |
| acetyl | C=CC(N)C(=O)OCC(C)=O | C=CC(N)C(=O)O[CH-]C(C)=O | 1494 |
| cyano | C=CC(N)C(=O)OCC#N | C=CC(N)C(=O)O[CH-]C#N | 1510 |